Calculated positions (Å), a relaxed molecule. Atoms in the order of the SMILES, hydrogens last

# C=C[C@@H](Cl)C[S@@](C)=O

Double bonds: C1=C2, S6=O8

C1: at (2.798, 0.363, 1.300)
C2: at (1.980, 0.843, 0.366)
C3: at (0.502, 0.913, 0.548)
Cl4: at (-0.031, 2.627, 0.401)
C5: at (-0.236, 0.076, -0.480)
S6: at (-2.002, 0.006, -0.075)
C7: at (-2.391, -1.276, -1.272)
O8: at (-2.068, -0.622, 1.267)
H9: at (3.863, 0.301, 1.133)
H10: at (2.418, 0.018, 2.252)
H11: at (2.365, 1.196, -0.584)
H12: at (0.217, 0.593, 1.547)
H13: at (-0.115, 0.480, -1.486)
H14: at (0.136, -0.950, -0.436)
H15: at (-3.449, -1.498, -1.162)
H16: at (-2.190, -0.909, -2.277)
H17: at (-1.798, -2.160, -1.045)